**Geometry (computed, isolated molecules, Å, at the energy minimum)**

CS[C@@H]1CC[C@H](COc2nccnn2)[C@@H]([C@H](C)CCl)S1, C13H20ClN3OS2

Rotational constants (GHz): 0.300, 0.165, 0.125

40
C13H20ClN3OS2
H 1.497 -0.131 -0.998
H 3.855 -5.307 -0.220
C 1.609 -0.236 0.078
S -1.298 -0.032 -1.333
H -0.697 -1.509 0.369
O 1.740 -1.630 0.401
C -1.285 1.780 -1.230
H 1.230 2.231 1.118
C -2.084 4.036 -2.584
N 4.585 -2.303 -1.515
C 0.020 2.312 -0.656
C -1.727 -0.444 2.806
H -1.249 -1.415 2.932
N 2.780 -3.595 0.138
Cl -2.982 -2.793 1.063
H -3.575 -0.847 -0.094
H 0.573 -0.000 1.887
H -1.057 0.323 3.191
H -2.418 0.838 1.237
H -2.947 4.063 -1.922
C -2.085 -0.200 1.341
C 4.685 -3.598 -1.266
H -0.027 3.403 -0.628
C -0.890 -0.434 0.399
C 2.742 -2.290 -0.169
H -2.360 4.473 -3.541
H 0.828 2.044 -1.338
H 2.512 0.291 0.387
H -2.629 -0.433 3.419
H -4.133 -0.826 1.595
H -1.266 4.614 -2.160
H -0.489 2.136 1.428
S -1.592 2.336 -2.925
H 5.504 -4.117 -1.739
N 3.585 -1.623 -0.952
C 3.773 -4.248 -0.428
C 0.299 1.791 0.754
H -2.133 2.106 -0.622
C 0.400 0.267 0.843
C -3.293 -1.032 0.937

CS[C@@H]1CC[C@@](Cl)(C=O)CCC[C@@H]1CN, C11H20ClNOS

Rotational constants (GHz): 0.709, 0.300, 0.275

35
C11H20ClNOS
H -3.331 1.188 -0.262
Cl -3.534 -1.091 1.464
H 0.942 0.111 -3.281
H -2.806 0.829 3.289
S 1.791 -1.710 0.375
C -2.257 0.170 1.246
N 2.578 0.967 -2.191
H -2.261 0.397 -2.232
C -2.338 0.748 -0.154
H -0.616 -1.263 -2.427
H 3.706 -2.291 1.626
C 0.472 0.135 -1.199
H 2.899 -0.906 2.372
H 0.096 1.164 -1.238
H 0.964 0.389 2.250
H 3.331 0.746 -2.827
C -0.704 -0.832 -1.427
H 2.038 0.621 0.138
H -1.646 1.591 -0.186
H 0.025 1.464 1.256
C -0.925 -0.449 1.682
H -2.848 -0.978 -1.327
H -0.997 -0.626 2.758
C 1.487 0.006 -2.336
C 0.309 0.414 1.379
O -2.654 2.413 2.048
C -2.614 1.233 2.279
H 3.897 -0.678 0.912
H -0.819 -1.435 1.238
H 2.261 1.899 -2.429
H 1.917 -0.996 -2.315
C 1.151 -0.012 0.169
C -2.091 -0.192 -1.327
H -0.627 -1.680 -0.747
C 3.208 -1.346 1.425

CS[C@@H]1CCC(Cl)(Cl)c2c1cc(P(C)C)c1cnnc(C(C)=O)c21, C17H19Cl2N2OPS

Rotational constants (GHz): 0.225, 0.181, 0.120

43
C17H19Cl2N2OPS
C 0.478 0.619 -0.785
P -2.067 -1.936 2.228
Cl 2.063 2.682 -1.728
C 3.434 0.141 -0.676
H -1.311 -3.771 0.773
H -2.920 -3.185 0.309
H 2.807 -0.875 1.132
H -2.962 3.339 -3.625
S 3.000 1.434 1.659
H -2.742 -4.207 1.735
C -1.064 -0.891 1.100
H 2.504 1.732 3.930
H -3.690 -0.918 0.461
H 0.821 -1.227 2.035
C -0.782 -2.589 3.360
C -3.091 -0.290 -0.187
H -1.343 3.814 -4.187
N -3.745 0.282 -1.160
H -1.268 -3.313 4.013
C 2.611 0.063 -1.947
C -0.953 0.632 -0.850
C 1.425 1.025 -1.904
H 2.203 -0.938 -2.096
C -1.692 -0.171 0.045
C 1.071 0.003 0.311
H 4.174 -0.657 -0.671
H 1.104 1.027 3.110
H 3.981 1.082 -0.667
H -0.385 -1.792 3.987
H -1.940 2.138 -4.393
C 2.187 0.990 3.201
N -3.073 1.194 -1.909
C -1.372 2.690 -2.394
C 0.291 -0.727 1.236
C -1.930 3.013 -3.749
H 2.505 0.005 3.542
Cl 0.637 0.877 -3.510
C -1.787 1.392 -1.746
H 0.036 -3.087 2.837
O -0.720 3.473 -1.740
C 2.554 0.031 0.580
C -2.270 -3.417 1.151
H 3.221 0.314 -2.813